Conformers, computed (isolated molecules, atoms numbered as in the SMILES, hydrogens last, ±0.004 eV)

**C#CCCOCOC**

{"conformer": "1", "shape": "C2-C3-C4-O5 179°; C3-C4-O5-C6 -179°; C4-O5-C6-O7 -67°; O5-C6-O7-C8 -66°", "relative_energy_ev": 0.000}
{"conformer": "2", "shape": "C2-C3-C4-O5 -66°; C3-C4-O5-C6 171°; C4-O5-C6-O7 -66°; O5-C6-O7-C8 -64°", "relative_energy_ev": 0.012}
{"conformer": "3", "shape": "C2-C3-C4-O5 176°; C3-C4-O5-C6 90°; C4-O5-C6-O7 -72°; O5-C6-O7-C8 -67°", "relative_energy_ev": 0.025}
{"conformer": "4", "shape": "C2-C3-C4-O5 -66°; C3-C4-O5-C6 172°; C4-O5-C6-O7 66°; O5-C6-O7-C8 66°", "relative_energy_ev": 0.031}
{"conformer": "5", "shape": "C2-C3-C4-O5 -178°; C3-C4-O5-C6 -87°; C4-O5-C6-O7 -68°; O5-C6-O7-C8 -65°", "relative_energy_ev": 0.041}

**C#CCCOCOC(C)=O**

{"conformer": "1", "shape": "C2-C3-C4-O5 179°; C3-C4-O5-C6 -176°; C4-O5-C6-O7 -71°; O5-C6-O7-C8 -179°; C6-O7-C8-C9 180°", "relative_energy_ev": 0.000}
{"conformer": "2", "shape": "C2-C3-C4-O5 -179°; C3-C4-O5-C6 178°; C4-O5-C6-O7 72°; O5-C6-O7-C8 -176°; C6-O7-C8-C9 -178°", "relative_energy_ev": 0.004}
{"conformer": "3", "shape": "C2-C3-C4-O5 -176°; C3-C4-O5-C6 -98°; C4-O5-C6-O7 71°; O5-C6-O7-C8 175°; C6-O7-C8-C9 -180°", "relative_energy_ev": 0.029}
{"conformer": "4", "shape": "C2-C3-C4-O5 -67°; C3-C4-O5-C6 169°; C4-O5-C6-O7 69°; O5-C6-O7-C8 178°; C6-O7-C8-C9 -180°", "relative_energy_ev": 0.031}
{"conformer": "5", "shape": "C2-C3-C4-O5 -179°; C3-C4-O5-C6 -85°; C4-O5-C6-O7 -74°; O5-C6-O7-C8 -179°; C6-O7-C8-C9 -179°", "relative_energy_ev": 0.048}

**C#CCCOCS**

{"conformer": "1", "shape": "C2-C3-C4-O5 179°; C3-C4-O5-C6 180°; C4-O5-C6-S7 -71°; O5-C6-S7-H15 -69°", "relative_energy_ev": 0.000}
{"conformer": "2", "shape": "C2-C3-C4-O5 66°; C3-C4-O5-C6 -174°; C4-O5-C6-S7 -70°; O5-C6-S7-H15 -69°", "relative_energy_ev": 0.029}
{"conformer": "3", "shape": "C2-C3-C4-O5 -67°; C3-C4-O5-C6 175°; C4-O5-C6-S7 -70°; O5-C6-S7-H15 -65°", "relative_energy_ev": 0.038}
{"conformer": "4", "shape": "C2-C3-C4-O5 180°; C3-C4-O5-C6 85°; C4-O5-C6-S7 73°; O5-C6-S7-H15 67°", "relative_energy_ev": 0.050}
{"conformer": "5", "shape": "C2-C3-C4-O5 -67°; C3-C4-O5-C6 102°; C4-O5-C6-S7 72°; O5-C6-S7-H15 66°", "relative_energy_ev": 0.057}

**C#CCCOCc1ccc(C(F)(F)F)cc1**

{"conformer": "1", "shape": "C2-C3-C4-O5 180°; C3-C4-O5-C6 180°; C4-O5-C6-C7 -70°; O5-C6-C7-C8 134°; C9-C10-C11-F12 -152°", "relative_energy_ev": 0.000}
{"conformer": "2", "shape": "C2-C3-C4-O5 -67°; C3-C4-O5-C6 172°; C4-O5-C6-C7 -73°; O5-C6-C7-C8 -30°; C9-C10-C11-F12 23°", "relative_energy_ev": 0.003}
{"conformer": "3", "shape": "C2-C3-C4-O5 179°; C3-C4-O5-C6 178°; C4-O5-C6-C7 178°; O5-C6-C7-C8 165°; C9-C10-C11-F12 20°", "relative_energy_ev": 0.012}
{"conformer": "4", "shape": "C2-C3-C4-O5 65°; C3-C4-O5-C6 -176°; C4-O5-C6-C7 174°; O5-C6-C7-C8 -27°; C9-C10-C11-F12 26°", "relative_energy_ev": 0.035}
{"conformer": "5", "shape": "C2-C3-C4-O5 65°; C3-C4-O5-C6 -177°; C4-O5-C6-C7 -70°; O5-C6-C7-C8 134°; C9-C10-C11-F12 29°", "relative_energy_ev": 0.035}

**C#CCCOCc1ccc(C)cc1**

{"conformer": "1", "shape": "C2-C3-C4-O5 -180°; C3-C4-O5-C6 -179°; C4-O5-C6-C7 68°; O5-C6-C7-C8 55°", "relative_energy_ev": 0.000}
{"conformer": "2", "shape": "C2-C3-C4-O5 -180°; C3-C4-O5-C6 -178°; C4-O5-C6-C7 68°; O5-C6-C7-C8 50°", "relative_energy_ev": 0.001}
{"conformer": "3", "shape": "C2-C3-C4-O5 -68°; C3-C4-O5-C6 173°; C4-O5-C6-C7 -70°; O5-C6-C7-C8 144°", "relative_energy_ev": 0.021}
{"conformer": "4", "shape": "C2-C3-C4-O5 179°; C3-C4-O5-C6 180°; C4-O5-C6-C7 -180°; O5-C6-C7-C8 -150°", "relative_energy_ev": 0.033}

**C#CCCOCc1ccc(Cl)cc1**

{"conformer": "1", "shape": "C2-C3-C4-O5 179°; C3-C4-O5-C6 179°; C4-O5-C6-C7 -69°; O5-C6-C7-C8 132°", "relative_energy_ev": 0.000}
{"conformer": "2", "shape": "C2-C3-C4-O5 -67°; C3-C4-O5-C6 172°; C4-O5-C6-C7 -72°; O5-C6-C7-C8 -34°", "relative_energy_ev": 0.009}
{"conformer": "3", "shape": "C2-C3-C4-O5 -180°; C3-C4-O5-C6 179°; C4-O5-C6-C7 178°; O5-C6-C7-C8 -40°", "relative_energy_ev": 0.024}
{"conformer": "4", "shape": "C2-C3-C4-O5 -66°; C3-C4-O5-C6 178°; C4-O5-C6-C7 70°; O5-C6-C7-C8 -132°", "relative_energy_ev": 0.036}
{"conformer": "5", "shape": "C2-C3-C4-O5 -66°; C3-C4-O5-C6 175°; C4-O5-C6-C7 -174°; O5-C6-C7-C8 33°", "relative_energy_ev": 0.044}